## Deprotonation enthalpies, computed (gas phase, 298.15 K, ±0.6 kcal/mol)

### CC(P(C)CS(C)(=O)=O)P(C)c1ccc(CN)c(S(=O)(=O)CCl)n1

| ion formed | atom | deprotonation enthalpy (kcal/mol) |
| --- | --- | --- |
| CC(P(C)[CH-]S(C)(=O)=O)P(C)c1ccc(CN)c(S(=O)(=O)CCl)n1 | C | 343.6 |
| CC(P(C)CS(C)(=O)=O)P(C)c1ccc(CN)c(S(=O)(=O)[CH-]Cl)n1 | C | 347.3 |
| [CH2-]S(=O)(=O)CP(C)C(C)P(C)c1ccc(CN)c(S(=O)(=O)CCl)n1 | C | 353.0 |
| CC(P(C)CS(C)(=O)=O)P(C)c1ccc(C[NH-])c(S(=O)(=O)CCl)n1 | N | 374.2 |

### CC(=O)C=CC(=O)OCS(C)(=O)=O

| ion formed | atom | deprotonation enthalpy (kcal/mol) |
| --- | --- | --- |
| [CH2-]C(=O)C=CC(=O)OCS(C)(=O)=O | C | 344.7 |
| CC(=O)C=CC(=O)O[CH-]S(C)(=O)=O | C | 354.1 |
| [CH2-]S(=O)(=O)COC(=O)C=CC(C)=O | C | 355.6 |

### CC(=NO)B(O)O

| ion formed | atom | deprotonation enthalpy (kcal/mol) |
| --- | --- | --- |
| CC(=NO)B([O-])O | O | 341.6 |
| CC(=N[O-])B(O)O | O | 347.2 |

### NCC(N)NC(=O)c1ccccc1

| ion formed | atom | deprotonation enthalpy (kcal/mol) |
| --- | --- | --- |
| NCC(N)[N-]C(=O)c1ccccc1 | N | 348.2 |
| [NH-]C(CN)NC(=O)c1ccccc1 | N | 375.4 |

### CCCOC(=O)C(O)Br

| ion formed | atom | deprotonation enthalpy (kcal/mol) |
| --- | --- | --- |
| CCCOC(=O)[C-](O)Br | C | 367.3 |